# Computed reaction thermochemistry (gas phase, 298.15 K, from a machine-learned potential, ±0.7 kcal/mol)

| reaction | heat of reaction (kcal/mol) |
| --- | --- |
| C#CC1CC(C(N)=O)CCC1=O + hydrogen ([H][H]) → C#CC1CC(C(N)=O)CCC1O | -18.0 |
| C#CC1CC(C(N)=O)CCC1=O + water (O) → C#CC1CC(C(N)=O)CCC1(O)O | -8.4 |
| C=CCC=C=CBr + water (O) → C=CCC(O)C=CBr | -23.1 |
| C=CCC=C=CBr + hydrogen chloride (Cl) → C=CCC=C=CCl + hydrogen bromide (Br) | 2.5 |
| CCCC(=O)Nc1cccc(C(=O)OC)c1 + chlorine (ClCl) → CCCC(=O)Nc1cccc(C(=O)OCCl)c1 + hydrogen chloride (Cl) | -26.9 |
| CCCC(=O)Nc1cccc(C(=O)OC)c1 + nitric acid (O[N+](=O)[O-]) → CCCC(=O)Nc1ccc([N+](=O)[O-])c(C(=O)OC)c1 + water (O) | -24.1 |